**Conformers of CP(C)[C@@]1(O)CC[C@H](C=O)C1 (calculated, isolated molecules, atoms numbered as in the SMILES, hydrogens last, machine-learned potential, ±0.4 kJ/mol)**

conformer: shape | energy above the lowest (kJ/mol)
1: C1-P2-C4-O5 -46°; P2-C4-O5-H18 -168°; C7-C8-C9-O10 -98°; hydrogen bond O5-H···O10 2.01 Å | 0.00
2: C1-P2-C4-O5 -49°; P2-C4-O5-H18 69°; C7-C8-C9-O10 119° | 7.58
3: C1-P2-C4-O5 -69°; P2-C4-O5-H18 -77°; C7-C8-C9-O10 -131° | 7.69
4: C1-P2-C4-O5 -53°; P2-C4-O5-H18 156°; C7-C8-C9-O10 -10°; hydrogen bond O5-H···O10 2.22 Å | 7.87